Bond strengths (computed, isolated molecules, 298.15 K, some bonds left out, ±0.5 kcal/mol):

**CC(C)c1nc(C#N)co1**

bond: radicals formed, bond dissociation enthalpy (kcal/mol)
C-C: methyl radical ([CH3]) + C[CH]c1nc(C#N)co1, 76.9
C-C: isopropyl radical (C[CH]C) + N#Cc1co[c]n1, 113.3
C-C: CC(C)c1n[c]co1 + [C]#N, 137.6
C-H: [CH2]C(C)c1nc(C#N)co1 + hydrogen atom ([H]), 102.8
C-H: C[C](C)c1nc(C#N)co1 + hydrogen atom ([H]), 84.7
C-H: CC(C)c1nc(C#N)[c]o1 + hydrogen atom ([H]), 122.2

**O=Cc1cccnc1C=O**

C-C: formyl radical ([CH]=O) + O=Cc1[c]cccn1, 96.9
C-C: O=Cc1[c]nccc1 + formyl radical ([CH]=O), 90.4
C-H: O=Cc1[c]ccnc1C=O + hydrogen atom ([H]), 114.8
C-H: O=Cc1c[c]cnc1C=O + hydrogen atom ([H]), 113.7
C-H: O=Cc1cc[c]nc1C=O + hydrogen atom ([H]), 108.2
C-H: O=[C]c1ncccc1C=O + hydrogen atom ([H]), 92.8